Computed reaction energies (isolated molecules, 298.15 K, ±0.6 kcal/mol)

| reaction | type | ΔH (kcal/mol) | ΔG (kcal/mol) | log10 K |
| --- | --- | --- | --- | --- |
| Cc1ccc(F)cc1F + ClCl → Fc1ccc(CCl)c(F)c1 + Cl | chlorination of a saturated carbon | -26.0 | -25.3 | 18.6 |
| Cc1ccc(F)cc1F + ClCl → Cc1ccc(F)c(Cl)c1F + Cl | chlorination of the aromatic ring | -24.3 | -23.7 | 17.4 |
| Cc1ccc(F)cc1F + ClCl → Cc1c(F)cc(F)cc1Cl + Cl | chlorination of the aromatic ring | -28.3 | -27.6 | 20.2 |
| Cc1ccc(F)cc1F + O[N+](=O)[O-] → Cc1ccc(F)c([N+](=O)[O-])c1F + O | nitration of the aromatic ring with nitric acid | -18.3 | -17.1 | 12.6 |
| Cc1ccc(F)cc1F + O[N+](=O)[O-] → Cc1c(F)cc(F)cc1[N+](=O)[O-] + O | nitration of the aromatic ring with nitric acid | -25.4 | -23.6 | 17.3 |
| CCC(Br)S(C)=O + C → CCC + CS(=O)CBr | exchange of groups with methane | 7.1 | 5.3 | -3.9 |
| CCC(Br)S(C)=O + Cl → CCC(Cl)S(C)=O + Br | exchange of bromine for chlorine | 2.1 | 2.1 | -1.5 |
| CCC(Br)S(C)=O + ClCl → CCC(Cl)(Br)S(C)=O + Cl | chlorination of a saturated carbon | -25.8 | -24.8 | 18.2 |
| CCC(Br)S(C)=O + N → CCC(N)S(C)=O + Br | exchange of bromine for amino | 1.5 | 2.1 | -1.5 |
| CCC(Br)S(C)=O + ClCl → CC(Cl)C(Br)S(C)=O + Cl | chlorination of a saturated carbon | -28.5 | -27.7 | 20.3 |
| CCC(Br)S(C)=O → CC=CS(C)=O + Br | loss of hydrogen bromide | 16.0 | 5.3 | -3.9 |
| O=C(O)n1ncnn1 + CN → CNC(=O)n1ncnn1 + O | condensation of the acid with methylamine | -12.8 | -12.7 | 9.3 |
| O=C(O)n1ncnn1 + O[N+](=O)[O-] → O=C(O)n1nnc([N+](=O)[O-])n1 + O | nitration of the aromatic ring with nitric acid | -15.2 | -14.2 | 10.4 |
| O=C(O)n1ncnn1 + ClCl → O=C(O)n1nnc(Cl)n1 + Cl | chlorination of the aromatic ring | -24.1 | -23.6 | 17.3 |
| O=C(O)n1ncnn1 + CO → COC(=O)n1ncnn1 + O | esterification with methanol | -4.7 | -4.0 | 2.9 |